Conformers (calculated, gas phase, atoms numbered as in the SMILES, hydrogens last, ±0.004 eV)

C=C[C@@H](F)OC/C=C\C(N)=O

conformer: shape | relative energy (eV)
1: C1-C2-C3-F4 113°; C2-C3-O5-C6 172°; C3-O5-C6-C7 -178°; O5-C6-C7-C8 177°; C7-C8-C9-N10 -180° | 0.000
2: C1-C2-C3-F4 4°; C2-C3-O5-C6 169°; C3-O5-C6-C7 180°; O5-C6-C7-C8 178°; C7-C8-C9-N10 179° | 0.013
3: C1-C2-C3-F4 -132°; C2-C3-O5-C6 170°; C3-O5-C6-C7 -177°; O5-C6-C7-C8 173°; C7-C8-C9-N10 -178° | 0.014
4: C1-C2-C3-F4 7°; C2-C3-O5-C6 170°; C3-O5-C6-C7 89°; O5-C6-C7-C8 -178°; C7-C8-C9-N10 177° | 0.023
5: C1-C2-C3-F4 114°; C2-C3-O5-C6 170°; C3-O5-C6-C7 -176°; O5-C6-C7-C8 -86°; C7-C8-C9-N10 37°; hydrogen bond N10-H···O5 2.16 Å | 0.054

C=C[C@@H](F)OC/C=C/CC

1: C1-C2-C3-F4 114°; C2-C3-O5-C6 172°; C3-O5-C6-C7 -70°; O5-C6-C7-C8 120°; C7-C8-C9-C10 1° | 0.000
2: C1-C2-C3-F4 -135°; C2-C3-O5-C6 169°; C3-O5-C6-C7 -73°; O5-C6-C7-C8 118°; C7-C8-C9-C10 118° | 0.011
3: C1-C2-C3-F4 -134°; C2-C3-O5-C6 169°; C3-O5-C6-C7 -73°; O5-C6-C7-C8 120°; C7-C8-C9-C10 -119° | 0.013
4: C1-C2-C3-F4 113°; C2-C3-O5-C6 175°; C3-O5-C6-C7 -169°; O5-C6-C7-C8 -120°; C7-C8-C9-C10 120° | 0.026
5: C1-C2-C3-F4 115°; C2-C3-O5-C6 166°; C3-O5-C6-C7 -83°; O5-C6-C7-C8 -8°; C7-C8-C9-C10 -118° | 0.027